Calculated deprotonation enthalpies of CC(=O)Oc1ccc(N)cn1 (gas phase, 298.15 K, ±0.02 eV):

ion formed	atom	deprotonation enthalpy (eV)
CC(=O)Oc1ccc([NH-])cn1	N	15.415
[CH2-]C(=O)Oc1ccc(N)cn1	C	15.731